**Conformers (calculated, isolated molecules, atoms numbered as in the SMILES, hydrogens last, ±0.4 kJ/mol)**

FC(F)[C@H]1CC[C@H](CNc2cc3nnccc3[nH]2)[C@H]1S

conformer,shape,ΔE (kJ/mol)
1,F1-C2-C4-C5 -58°; C6-C7-C8-N9 173°; C7-C8-N9-C10 177°; C8-N9-C10-C11 8°; C7-C19-S20-H36 48°,0.00
2,F1-C2-C4-C5 -53°; C6-C7-C8-N9 173°; C7-C8-N9-C10 180°; C8-N9-C10-C11 8°; C7-C19-S20-H36 -163°,2.77
3,F1-C2-C4-C5 -49°; C6-C7-C8-N9 169°; C7-C8-N9-C10 -71°; C8-N9-C10-C11 -15°; C7-C19-S20-H36 -171°,4.20
4,F1-C2-C4-C5 -179°; C6-C7-C8-N9 179°; C7-C8-N9-C10 177°; C8-N9-C10-C11 -5°; C7-C19-S20-H36 45°,5.80

FC(F)[C@H]1CC[C@@H](CNc2cc3nnccc3[nH]2)[C@H]1S

conformer,shape,ΔE (kJ/mol)
1,F1-C2-C4-C5 62°; C6-C7-C8-N9 -178°; C7-C8-N9-C10 -145°; C8-N9-C10-C11 -129°; C7-C19-S20-H36 48°,0.00
2,F1-C2-C4-C5 68°; C6-C7-C8-N9 173°; C7-C8-N9-C10 169°; C8-N9-C10-C11 -8°; C7-C19-S20-H36 -172°,0.60
3,F1-C2-C4-C5 66°; C6-C7-C8-N9 173°; C7-C8-N9-C10 55°; C8-N9-C10-C11 -129°; C7-C19-S20-H36 -171°,1.08
4,F1-C2-C4-C5 62°; C6-C7-C8-N9 175°; C7-C8-N9-C10 77°; C8-N9-C10-C11 -2°; C7-C19-S20-H36 -81°,5.19
5,F1-C2-C4-C5 179°; C6-C7-C8-N9 174°; C7-C8-N9-C10 -162°; C8-N9-C10-C11 -133°; C7-C19-S20-H36 -100°,8.23

FC(F)[C@H]1CC[C@@H](CNc2cc3nnccc3[nH]2)[C@@H]1S

conformer,shape,ΔE (kJ/mol)
1,F1-C2-C4-C5 -57°; C6-C7-C8-N9 -170°; C7-C8-N9-C10 69°; C8-N9-C10-C11 14°; C7-C19-S20-H36 -53°,0.00
2,F1-C2-C4-C5 -58°; C6-C7-C8-N9 -67°; C7-C8-N9-C10 -71°; C8-N9-C10-C11 -12°; C7-C19-S20-H36 -58°,5.37
3,F1-C2-C4-C5 -58°; C6-C7-C8-N9 -72°; C7-C8-N9-C10 -58°; C8-N9-C10-C11 143°; C7-C19-S20-H36 -60°,6.72
4,F1-C2-C4-C5 -58°; C6-C7-C8-N9 68°; C7-C8-N9-C10 -161°; C8-N9-C10-C11 6°; C7-C19-S20-H36 176°,9.05
5,F1-C2-C4-C5 -61°; C6-C7-C8-N9 178°; C7-C8-N9-C10 -157°; C8-N9-C10-C11 -127°; C7-C19-S20-H36 -57°,10.54

O=[N+]([O-])c1ccc(/C=C\CCF)cc1

conformer,shape,ΔE (kJ/mol)
1,O1-N2-C4-C5 -179°; C6-C7-C8-C9 -45°; C8-C9-C10-C11 115°; C9-C10-C11-F12 -66°,0.00
2,O1-N2-C4-C5 178°; C6-C7-C8-C9 -143°; C8-C9-C10-C11 138°; C9-C10-C11-F12 62°,2.02
3,O1-N2-C4-C5 -178°; C6-C7-C8-C9 -40°; C8-C9-C10-C11 -139°; C9-C10-C11-F12 63°,3.99